Computed tautomers (isolated molecules, 298.15 K, machine-learned potential, ±0.4 kcal/mol)

tautomer A: tautomer B | ΔH (A to B) (kcal/mol) | ΔG (A to B) (kcal/mol)
- NC(S)=C(O)NCBr: NC(S)C(=O)NCBr | -15.4 | -15.8
- N=C(S)C(O)NCBr: NC(S)C(=O)NCBr | -18.3 | -18.5
- NC(=S)C(O)NCBr: NC(S)C(=O)NCBr | -6.4 | -7.0
- NC(S)C(O)=NCBr: NC(S)C(=O)NCBr | -13.9 | -14.3
- NC(=S)C(O)NCC=O: NC(S)C(=O)NCC=O | -8.1 | -9.1
- NC(S)=C(O)NCC=O: NC(S)C(=O)NCC=O | -19.8 | -19.8
- NC(S)=C(O)NC=CO: NC(S)C(=O)NCC=O | -24.0 | -23.4
- N=C(S)C(O)NC=CO: NC(S)C(=O)NCC=O | -28.9 | -29.9
- N=C(S)C(O)NCCl: NC(S)C(=O)NCCl | -18.0 | -18.2
- NC(S)=C(O)NCCl: NC(S)C(=O)NCCl | -22.2 | -21.8
- NC(S)C(O)=NCCl: NC(S)C(=O)NCCl | -14.3 | -14.6
- NC(=S)C(O)NCCl: NC(S)C(=O)NCCl | -7.8 | -8.4
- NC(S)C(O)=NCF: NC(S)C(=O)NCF | -13.7 | -13.8
- NC(=S)C(O)NCF: NC(S)C(=O)NCF | -7.9 | -8.8
- N=C(S)C(O)NCF: NC(S)C(=O)NCF | -16.0 | -16.3
- NC(S)=C(O)NCF: NC(S)C(=O)NCF | -19.7 | -19.9
- NC=C(O)NCB(O)O: NCC(=O)NCB(O)O | -28.7 | -28.5
- NCC(O)=NCB(O)O: NCC(=O)NCB(O)O | -14.8 | -14.4
- N=CC(O)NCB(O)O: NCC(=O)NCB(O)O | -28.4 | -27.9
- NCC(O)=NCBr: NCC(=O)NCBr | -13.8 | -14.1
- N=CC(O)NCBr: NCC(=O)NCBr | -21.4 | -21.7
- NC=C(O)NCBr: NCC(=O)NCBr | -19.6 | -20.1
- NCC(O)=NCC1CC1: NCC(=O)NCC1CC1 | -13.7 | -14.2
- N=CC(O)NCC1CC1: NCC(=O)NCC1CC1 | -24.2 | -24.4
- NC=C(O)NCC1CC1: NCC(=O)NCC1CC1 | -26.4 | -26.4
- N=CC(O)NCCCO: NCC(=O)NCCCO | -29.5 | -28.3
- NC=C(O)NCCCO: NCC(=O)NCCCO | -27.6 | -27.9
- NCC(O)=NCCCO: NCC(=O)NCCCO | -15.3 | -14.8